Enthalpies of isomers, calculated (isolated molecules, 298.15 K)

**C5H7NS (±0.7 kJ/mol)**

| isomer | enthalpy above the lowest of these (kJ/mol) |
| --- | --- |
| C#CC/N=C\CS | 12 |
| C#CC/N=C/CS | 0 |

**C7H13N3O3 (±2 kJ/mol)**

| isomer | enthalpy above the lowest of these (kJ/mol) |
| --- | --- |
| CC(=O)ON1CCN(C(N)=O)CC1 | 181 |
| CC(=O)NN1CCN(C(=O)O)CC1 | 113 |
| CC(=O)NCNC(=O)[C@@H](N)C(C)=O | 24 |
| CC(=O)NCC(=O)N(C)CC(N)=O | 0 |

**C13H25NO3Si (±1.2 kJ/mol)**

| isomer | enthalpy above the lowest of these (kJ/mol) |
| --- | --- |
| CC[Si](C)(C)N1C[C@@H](C(=O)O)[C@H]2OCCCC[C@@H]21 | 12 |
| CC[Si](C)(C)N1C[C@@H](C(=O)O)[C@@H]2OCCCC[C@H]21 | 9 |
| CC[Si](C)(C)N1C[C@@H](C(=O)O)[C@H]2OCCCC[C@H]21 | 6 |
| CC[Si](C)(C)N1C[C@@H](C(=O)O)[C@@H]2OCCCC[C@@H]21 | 0 |